**Bond strengths, calculated (isolated molecules, 298.15 K, ±2 kJ/mol)**

CC(=O)NC1CN1C#N:

bond: radicals formed; bond dissociation enthalpy (kJ/mol)
C-N: CC(=O)NC1C[N]1 + [C]#N; 448
N-H: CC(=O)[N]C1CN1C#N + [H]; 443
C-H: CC(=O)NC1[CH]N1C#N + [H]; 440
C-N: CC([NH])=O + N#CN1[CH]C1; 432
C-H: CC(=O)N[C]1CN1C#N + [H]; 427
C-H: [CH2]C(=O)NC1CN1C#N + [H]; 412
C-N: C[C]=O + N#CN1CC1[NH]; 384
C-C: [CH3] + N#CN1CC1N[C]=O; 376

CCc1ccc(OC)s1:

C-H: CCc1c[c]c(OC)s1 + [H]; 485
C-H: CCc1[c]cc(OC)s1 + [H]; 480
C-C: [CH2]C + COc1cc[c]s1; 449
C-O: CCc1cc[c]s1 + C[O]; 427
C-H: [CH2]Cc1ccc(OC)s1 + [H]; 425
C-H: [CH2]Oc1ccc(CC)s1 + [H]; 411
C-H: C[CH]c1ccc(OC)s1 + [H]; 349
C-C: [CH3] + [CH2]c1ccc(OC)s1; 309
C-O: CCc1ccc([O])s1 + [CH3]; 200